Geometry, calculated (isolated molecules, Å, at the energy minimum)

**Cc1ccc(C=O)nc1, C7H7NO**

16
Cc1ccc(C=O)nc1 C7H7NO
H 2.065 1.139 0.376
H -1.464 1.407 3.079
H 1.696 0.316 -2.660
N 0.234 0.950 1.284
H 1.710 -1.402 -2.279
H -0.723 -1.423 -1.619
C -1.894 0.717 2.337
C -0.458 -0.757 -0.809
C 1.091 0.671 0.304
O -3.019 0.282 2.432
C -1.365 -0.483 0.202
C -0.973 0.377 1.222
C 0.805 -0.170 -0.773
C 1.819 -0.407 -1.853
H 2.832 -0.306 -1.468
H -2.355 -0.913 0.226

Rotational constants (GHz): 5.204, 1.017, 0.855

**Cc1ccc(Cc2ccccc2)nc1, C13H13N**

27
Cc1ccc(Cc2ccccc2)nc1 C13H13N
C 0.604 1.396 -3.634
H -0.170 -0.256 4.904
C -1.077 -0.020 4.351
C -1.685 -0.357 0.624
H -1.047 0.054 -3.345
C 0.198 -1.043 2.432
H 0.356 -2.299 -1.192
N 0.404 -1.385 1.156
H 3.399 1.466 -1.727
H 2.382 2.597 -3.681
C 2.425 1.160 -2.083
H -2.414 -0.094 -0.131
C -0.245 -1.390 -1.177
C 0.490 -0.278 -1.889
C -0.073 0.365 -2.988
H -2.773 0.521 2.252
C 1.749 0.131 -1.441
H 0.976 -1.335 3.129
C -0.919 -0.359 2.898
H 0.154 1.883 -4.488
H 2.187 -0.361 -0.583
H -1.898 -0.581 4.798
H -1.180 -1.593 -1.699
C -0.526 -1.044 0.261
C 1.854 1.797 -3.182
C -1.881 -0.014 1.950
H -1.289 1.040 4.485

Rotational constants (GHz): 1.705, 0.352, 0.338

**Cc1ccc(S(C)(=O)=O)nc1, C7H9NO2S**

20
Cc1ccc(S(C)(=O)=O)nc1 C7H9NO2S
C 2.200 -2.373 -0.714
S 2.471 -0.761 -0.055
C -3.071 1.431 0.550
C 0.584 1.188 -0.444
H 1.376 1.742 -0.925
H 3.182 -2.839 -0.755
H -3.799 0.625 0.482
H -3.331 2.193 -0.182
H -2.047 -1.008 1.204
C -0.699 1.698 -0.286
H -3.160 1.877 1.541
H 1.539 -2.912 -0.043
N -0.086 -0.865 0.617
C 0.825 -0.087 0.040
O 3.187 0.024 -1.019
C -1.312 -0.360 0.744
O 2.982 -0.902 1.275
H -0.939 2.690 -0.645
H 1.775 -2.281 -1.709
C -1.678 0.922 0.325

Rotational constants (GHz): 2.564, 0.580, 0.528

**Clc1ccc(-c2ccccc2)cn1, C11H8ClN**

21
Clc1ccc(-c2ccccc2)cn1 C11H8ClN
C -0.859 -0.114 -0.075
H -1.255 1.499 1.297
C 3.405 0.186 0.058
H 3.334 -0.198 -2.053
C 1.270 0.258 1.173
H 0.695 0.365 2.083
C 1.374 -0.170 -1.191
Cl -5.274 -0.602 -0.370
H 4.482 0.260 0.092
C 0.613 -0.006 -0.031
H -3.733 1.216 1.156
H -0.895 -1.772 -1.444
C -3.557 -0.409 -0.241
H 0.878 -0.349 -2.135
H 3.149 0.551 2.158
C -3.059 0.583 0.599
C 2.760 -0.076 -1.146
C -1.686 0.726 0.674
C -1.487 -1.075 -0.866
N -2.812 -1.226 -0.958
C 2.655 0.354 1.217

Rotational constants (GHz): 2.916, 0.304, 0.281

**Clc1ccc(C2CC2)cn1, C8H8ClN**

18
Clc1ccc(C2CC2)cn1 C8H8ClN
C 0.114 -1.512 -1.828
C -0.183 -0.391 1.045
H 0.353 -2.196 -1.027
H 0.571 -1.743 -2.777
C -1.240 -0.876 -1.828
H -0.218 -0.480 3.202
C 0.636 1.342 2.446
N 0.988 2.102 1.431
C 0.757 1.620 0.204
H -0.640 -1.363 0.915
H -1.709 -0.673 -2.778
H -1.921 -1.130 -1.029
C 0.177 0.383 -0.060
Cl 0.937 1.968 4.034
C -0.030 -0.056 -1.458
C 0.046 0.087 2.323
H 1.056 2.263 -0.615
H 0.305 0.656 -2.199

Rotational constants (GHz): 4.254, 0.548, 0.505